# Calculated conformers (gas phase, atoms numbered as in the SMILES, hydrogens last, from a machine-learned potential, ±0.1 kcal/mol)

## COCCOC(=O)/C=C\C(F)(F)F

| conformer | shape | energy above the lowest (kcal/mol) |
| --- | --- | --- |
| 1 | C1-O2-C3-C4 177°; O2-C3-C4-O5 -71°; C3-C4-O5-C6 -179°; C4-O5-C6-O7 -3°; O5-C6-C8-C9 -39° | 0.00 |
| 2 | C1-O2-C3-C4 -176°; O2-C3-C4-O5 67°; C3-C4-O5-C6 81°; C4-O5-C6-O7 2°; O5-C6-C8-C9 168° | 0.03 |
| 3 | C1-O2-C3-C4 -77°; O2-C3-C4-O5 -60°; C3-C4-O5-C6 99°; C4-O5-C6-O7 7°; O5-C6-C8-C9 -175° | 0.26 |
| 4 | C1-O2-C3-C4 -179°; O2-C3-C4-O5 70°; C3-C4-O5-C6 -179°; C4-O5-C6-O7 -1°; O5-C6-C8-C9 173° | 0.27 |

## COCCOC(=O)/C=C/CC(=O)O

| conformer | shape | energy above the lowest (kcal/mol) |
| --- | --- | --- |
| 1 | C1-O2-C3-C4 176°; O2-C3-C4-O5 -70°; C3-C4-O5-C6 -179°; C4-O5-C6-O7 1°; O5-C6-C8-C9 1° | 0.00 |
| 2 | C1-O2-C3-C4 176°; O2-C3-C4-O5 174°; C3-C4-O5-C6 83°; C4-O5-C6-O7 0°; O5-C6-C8-C9 177° | 0.12 |
| 3 | C1-O2-C3-C4 -74°; O2-C3-C4-O5 -62°; C3-C4-O5-C6 100°; C4-O5-C6-O7 6°; O5-C6-C8-C9 2° | 0.23 |
| 4 | C1-O2-C3-C4 179°; O2-C3-C4-O5 179°; C3-C4-O5-C6 179°; C4-O5-C6-O7 0°; O5-C6-C8-C9 177° | 0.33 |
| 5 | C1-O2-C3-C4 -180°; O2-C3-C4-O5 -180°; C3-C4-O5-C6 -178°; C4-O5-C6-O7 1°; O5-C6-C8-C9 2° | 0.54 |

## COCCOC(=O)/C=C/F

| conformer | shape | energy above the lowest (kcal/mol) |
| --- | --- | --- |
| 1 | C1-O2-C3-C4 -178°; O2-C3-C4-O5 66°; C3-C4-O5-C6 81°; C4-O5-C6-O7 0°; O5-C6-C8-C9 179° | 0.00 |
| 2 | C1-O2-C3-C4 -178°; O2-C3-C4-O5 70°; C3-C4-O5-C6 -179°; C4-O5-C6-O7 -1°; O5-C6-C8-C9 180° | 0.17 |
| 3 | C1-O2-C3-C4 -177°; O2-C3-C4-O5 66°; C3-C4-O5-C6 82°; C4-O5-C6-O7 1°; O5-C6-C8-C9 2° | 0.22 |
| 4 | C1-O2-C3-C4 76°; O2-C3-C4-O5 61°; C3-C4-O5-C6 -99°; C4-O5-C6-O7 -6°; O5-C6-C8-C9 -180° | 0.24 |
| 5 | C1-O2-C3-C4 180°; O2-C3-C4-O5 -69°; C3-C4-O5-C6 -180°; C4-O5-C6-O7 2°; O5-C6-C8-C9 4° | 0.44 |

## COCCOC(=O)/C=C\F

| conformer | shape | energy above the lowest (kcal/mol) |
| --- | --- | --- |
| 1 | C1-O2-C3-C4 177°; O2-C3-C4-O5 -67°; C3-C4-O5-C6 -81°; C4-O5-C6-O7 -1°; O5-C6-C8-C9 -180° | 0.00 |
| 2 | C1-O2-C3-C4 -176°; O2-C3-C4-O5 72°; C3-C4-O5-C6 -175°; C4-O5-C6-O7 -1°; O5-C6-C8-C9 6° | 0.26 |
| 3 | C1-O2-C3-C4 -178°; O2-C3-C4-O5 70°; C3-C4-O5-C6 180°; C4-O5-C6-O7 -1°; O5-C6-C8-C9 178° | 0.26 |
| 4 | C1-O2-C3-C4 -75°; O2-C3-C4-O5 -61°; C3-C4-O5-C6 100°; C4-O5-C6-O7 6°; O5-C6-C8-C9 -178° | 0.27 |

## COCCOC(=O)/C=C/c1ccc(C#N)cc1

| conformer | shape | energy above the lowest (kcal/mol) |
| --- | --- | --- |
| 1 | C1-O2-C3-C4 -175°; O2-C3-C4-O5 67°; C3-C4-O5-C6 81°; C4-O5-C6-O7 1°; O5-C6-C8-C9 180° | 0.00 |
| 2 | C1-O2-C3-C4 179°; O2-C3-C4-O5 -70°; C3-C4-O5-C6 178°; C4-O5-C6-O7 1°; O5-C6-C8-C9 179° | 0.18 |
| 3 | C1-O2-C3-C4 -179°; O2-C3-C4-O5 67°; C3-C4-O5-C6 82°; C4-O5-C6-O7 1°; O5-C6-C8-C9 5° | 0.52 |
| 4 | C1-O2-C3-C4 178°; O2-C3-C4-O5 173°; C3-C4-O5-C6 84°; C4-O5-C6-O7 -1°; O5-C6-C8-C9 -180° | 0.55 |
| 5 | C1-O2-C3-C4 -78°; O2-C3-C4-O5 76°; C3-C4-O5-C6 82°; C4-O5-C6-O7 1°; O5-C6-C8-C9 -180° | 1.08 |

## COCCOC(=O)/C=C\c1ccc(C#N)cc1

| conformer | shape | energy above the lowest (kcal/mol) |
| --- | --- | --- |
| 1 | C1-O2-C3-C4 -75°; O2-C3-C4-O5 -62°; C3-C4-O5-C6 100°; C4-O5-C6-O7 6°; O5-C6-C8-C9 38° | 0.00 |
| 2 | C1-O2-C3-C4 173°; O2-C3-C4-O5 -72°; C3-C4-O5-C6 174°; C4-O5-C6-O7 4°; O5-C6-C8-C9 35° | 0.19 |
| 3 | C1-O2-C3-C4 66°; O2-C3-C4-O5 58°; C3-C4-O5-C6 81°; C4-O5-C6-O7 2°; O5-C6-C8-C9 26° | 1.14 |
| 4 | C1-O2-C3-C4 176°; O2-C3-C4-O5 -68°; C3-C4-O5-C6 -82°; C4-O5-C6-O7 -1°; O5-C6-C8-C9 -179° | 1.30 |
| 5 | C1-O2-C3-C4 174°; O2-C3-C4-O5 -64°; C3-C4-O5-C6 102°; C4-O5-C6-O7 12°; O5-C6-C8-C9 143° | 1.32 |